# Electron affinities of radicals (computed, isolated molecules, 298.15 K, from a machine-learned potential, ±2 kJ/mol)

radical            anion               electron affinity (kJ/mol)
COc1ccc(CB[O])cc1  COc1ccc(CB[O-])cc1  256.7